Isomers of C4H7ClN2O (calculated, gas phase, 298.15 K, ±0.18 kcal/mol)

| isomer | enthalpy above the lowest of these (kcal/mol) |
| --- | --- |
| NC/C=N\C(=O)CCl | 1.0 |
| NC/C=N/C(=O)CCl | 0.0 |